**Conformers (computed, isolated molecules, atoms numbered as in the SMILES, hydrogens last, machine-learned potential, ±0.4 kJ/mol)**

**C[C@@H](C#Cc1ccncn1)[C@H]1C[C@@H]2CNCC[C@H]2N1**

conformer  shape                                                             relative energy (kJ/mol)
1          C1-C2-C11-C12 177°; C12 on C13 equatorial; N19 on C18 equatorial  0.0
2          C1-C2-C11-C12 178°; C12 on C13 equatorial; N19 on C18 equatorial  1.5
3          C1-C2-C11-C12 177°; C12 on C13 equatorial; N19 on C18 equatorial  2.3
4          C1-C2-C11-C12 -57°; C12 on C13 equatorial; N19 on C18 equatorial  8.0
5          C1-C2-C11-C12 74°; C12 on C13 equatorial; N19 on C18 equatorial   8.4

**C[C@@H](C#Cc1nnco1)C(F)F**

conformer  shape               relative energy (kJ/mol)
1          C1-C2-C10-F11 59°   0.0
2          C1-C2-C10-F11 62°   0.3
3          C1-C2-C10-F11 179°  3.7

**C[C@@](C#N)(CCl)[C@@]1(NN)S[C@@](Br)(CN)CC[C@@H]1OC(F)(F)F**

conformer  shape                                                                                                                                                                                               relative energy (kJ/mol)
1          C1-C2-C5-Cl6 -65°; C1-C2-C7-N8 -89°; C2-C7-N8-N9 64°; C7-N8-N9-H29 82°; S10-C11-C13-N14 180°; C2 on C7 equatorial; N8 on C7 axial; Br12 on C11 axial; C13 on C11 equatorial; O18 on C17 equatorial  0.0
2          C1-C2-C5-Cl6 40°; C1-C2-C7-N8 -85°; C2-C7-N8-N9 70°; C7-N8-N9-H29 96°; S10-C11-C13-N14 180°; C2 on C7 equatorial; N8 on C7 axial; Br12 on C11 axial; C13 on C11 equatorial; O18 on C17 equatorial   11.6
3          C1-C2-C5-Cl6 -174°; C1-C2-C7-N8 35°; C2-C7-N8-N9 69°; C7-N8-N9-H29 -82°; S10-C11-C13-N14 67°; C2 on C7 equatorial; N8 on C7 axial; Br12 on C11 axial; C13 on C11 equatorial; O18 on C17 equatorial  25.0
4          C1-C2-C5-Cl6 46°; C1-C2-C7-N8 43°; C2-C7-N8-N9 60°; C7-N8-N9-H29 79°; S10-C11-C13-N14 -177°                                                                                                         26.3
5          C1-C2-C5-Cl6 -60°; C1-C2-C7-N8 42°; C2-C7-N8-N9 60°; C7-N8-N9-H29 -163°; S10-C11-C13-N14 64°                                                                                                        31.0